## Computed dissociation curves (isolated molecules, molecules kept rigid in the shapes that they have in contact, zero with the same shapes far apart, machine-learned potential, ±0.1 kcal/mol)

### S=CCCl and COC=O, S···C

distance (Å)	interaction energy (kcal/mol)
3.43	-2.2
3.63	-4.2
3.83	-4.6
4.03	-4.4
4.23	-3.9
4.53	-3.1
4.83	-2.4
5.33	-1.5
5.83	-1.0
6.83	-0.5
7.83	-0.3
9.83	-0.1

### [Cl-] and CC(=O)O, Cl···H

distance (Å)	interaction energy (kcal/mol)
1.51	-11.9
1.71	-21.2
1.91	-23.3
2.11	-22.1
2.31	-19.9
2.61	-16.1
2.91	-12.8
3.41	-8.8
3.91	-6.2
4.91	-3.4
5.91	-2.0
7.91	-0.9

### Br and C, Br···C

distance (Å)	interaction energy (kcal/mol)
3.61	-0.2
3.81	-0.9
4.01	-1.1
4.21	-1.0
4.41	-0.8
4.71	-0.6
5.01	-0.4
5.51	-0.2
6.01	-0.1
7.01	-0.1
8.01	0.0
10.01	0.0